Computed geometry and vibrations (isolated molecules, Å, at the energy minimum):

NC(=O)c1cncc(NC(=O)[C@@]23CCN[C@H]2CCSC3)c1, C14H18N4O2S:

39
NC(=O)c1cncc(NC(=O)[C@@]23CCN[C@H]2CCSC3)c1 C14H18N4O2S
H -3.6355 5.2316 -0.1028
H -0.7233 2.1611 1.2305
C 0.5476 -0.7178 -1.2019
H -0.9365 0.9223 -2.8811
H -1.1407 -1.8230 0.8359
C -1.1531 1.6239 -2.0931
C -2.1146 3.6099 -1.4705
S -0.3736 -3.7507 -1.3354
H 1.4574 -1.0627 2.6779
H 2.0007 -3.8168 -0.9117
H 0.2163 0.1304 0.5950
C -2.0627 4.4122 0.9509
C 2.7876 -1.2367 -0.2562
C 1.3079 -3.0750 -1.3131
H 3.4903 -2.0684 -0.1936
H -1.6866 -4.2301 0.5456
H 1.5577 -2.8741 -2.3519
H -0.6141 -2.7312 2.2563
C -1.7488 3.4367 -0.1379
N -0.0114 0.2279 -0.3944
C -0.4366 -2.5768 1.1885
H 2.7126 0.5794 0.9731
C 0.9931 -2.1248 0.9702
C 1.3704 -1.8044 -0.4816
O 0.4908 -0.6961 -2.4170
H -3.2916 5.9416 1.4250
H 3.5315 -0.7774 1.7449
N 1.3934 -0.9115 1.6810
H -2.6352 4.5002 -1.8010
N -1.8283 2.7259 -2.4248
H 1.6428 -2.9711 1.2508
H -0.0096 -4.6704 0.8566
C -0.7209 1.3684 -0.7830
C -0.6565 -3.8922 0.4459
C -1.0316 2.2993 0.2021
C 2.6967 -0.5023 1.0992
O -1.4923 4.3729 2.0256
H 3.1083 -0.5860 -1.0669
N -3.0015 5.3557 0.6629

Harmonic vibrations (cm^-1): 15, 31, 47, 70, 72, 108, 122, 137, 154, 190, 213, 226, 252, 283, 304, 316, 332, 343, 366, 373, 404, 422, 452, 491, 516, 530, 537, 580, 601, 622, 638, 651, 685, 714, 730, 759, 760, 774, 808, 816, 842, 870, 889, 908, 914, 940, 944, 946, 964, 979, 1000, 1033, 1037, 1058, 1074, 1095, 1099, 1120, 1135, 1137, 1158, 1191, 1199, 1212, 1230, 1234, 1260, 1269, 1283, 1293, 1305, 1318, 1322, 1345, 1347, 1360, 1388, 1399, 1417, 1439, 1458, 1474, 1474, 1476, 1491, 1502, 1534, 1596, 1629, 1633, 1651, 1744, 1756, 2917, 3029, 3038, 3044, 3047, 3059, 3088, 3097, 3112, 3123, 3137, 3167, 3187, 3248, 3358, 3549, 3604, 3738
Zero-point energy: 839.5 kJ/mol
Entropy at 298.15 K (vibrations below 60 cm^-1 counted as 60): 584.4 J/(mol K)
Rotational constants (GHz): 0.550, 0.153, 0.142

COC(=O)c1cccc(S(=O)(=O)NCN)c1, C9H12N2O4S:

28
COC(=O)c1cccc(S(=O)(=O)NCN)c1 C9H12N2O4S
C -3.2116 -0.9286 2.8460
S 2.5469 -0.2846 -0.3689
C 1.2127 0.8208 -0.0198
C -2.1606 0.7960 1.6842
C -0.9101 2.5331 0.4500
H 2.3152 -0.3908 -2.5633
N 1.0815 -2.8818 -2.8957
C 0.9855 -1.8844 -1.8684
H 0.1004 -0.6495 1.0814
O -3.1107 1.5079 1.8958
C 0.1995 2.9851 -0.2528
C 0.1142 0.3584 0.6950
H 0.0856 -1.2924 -2.0431
C -0.9529 1.2238 0.9253
N 2.1725 -1.0143 -1.7799
H 1.1002 -2.4694 -3.8173
C 1.2683 2.1291 -0.4926
H -4.0994 -0.9065 2.2197
O 3.7025 0.5073 -0.6326
H -2.9745 -1.9432 3.1430
O 2.5249 -1.2973 0.6338
H 0.8976 -2.3715 -0.9009
H 0.2369 4.0049 -0.6070
H -1.7505 3.1821 0.6488
H 2.1492 2.4664 -1.0202
O -2.0734 -0.4717 2.1052
H -3.3718 -0.2976 3.7155
H 1.9217 -3.4313 -2.7813

Harmonic vibrations (cm^-1): 20, 31, 46, 63, 98, 107, 136, 156, 187, 207, 213, 270, 293, 329, 341, 353, 371, 405, 433, 467, 488, 514, 578, 588, 622, 674, 698, 762, 768, 804, 838, 869, 892, 947, 962, 969, 1010, 1015, 1017, 1044, 1105, 1115, 1151, 1160, 1182, 1186, 1205, 1222, 1227, 1298, 1337, 1340, 1386, 1405, 1411, 1451, 1462, 1479, 1497, 1508, 1514, 1516, 1628, 1645, 1674, 1783, 3050, 3068, 3132, 3152, 3184, 3196, 3209, 3217, 3226, 3521, 3561, 3611
Zero-point energy: 571.8 kJ/mol
Entropy at 298.15 K (vibrations below 60 cm^-1 counted as 60): 535.5 J/(mol K)
Rotational constants (GHz): 0.702, 0.292, 0.245

Clc1nnnn1CCC[C@@]12CNCC[C@H]1NSC2, C10H17ClN6S:

35
Clc1nnnn1CCC[C@@]12CNCC[C@H]1NSC2 C10H17ClN6S
N -1.2362 -0.9311 -1.4399
H 0.9668 1.1857 1.0384
H -0.7605 0.6226 -2.8295
N 1.5349 -1.8209 2.0816
C 0.6248 0.4053 0.3520
C 1.8012 -0.5021 0.0195
C -0.0233 1.0751 -0.8694
H -2.1055 0.2538 0.9165
H 2.8264 -0.2544 1.9189
H 2.5654 0.0318 -0.5500
C 1.0380 -3.0531 1.9071
H -0.1172 -0.1872 0.8833
C -0.3254 0.0729 -1.9799
H -3.3613 1.2032 0.1315
C 0.8255 2.2652 -1.3078
H -3.0156 0.0979 -1.9896
H -0.8045 2.4167 1.3256
H 1.8910 2.1033 -1.1557
C -2.5412 -0.3596 -1.1081
S 0.2408 3.6604 -0.2505
N 0.9147 -1.2941 3.1539
H -1.7547 2.1984 -1.4070
H 3.3019 -1.7054 1.0222
H 1.4652 -1.3401 -0.5922
H -1.3554 -1.6835 -2.1039
C -1.3755 1.7256 -0.4929
N 0.0967 -2.1939 3.5914
Cl 1.5384 -4.0900 0.6701
N -1.1035 2.8126 0.4393
C -2.4019 0.7116 -0.0277
N 0.1474 -3.3175 2.8308
H 0.5771 -0.4206 -2.3402
H 0.6473 2.5260 -2.3503
C 2.4677 -1.0525 1.2727
H -3.1895 -1.1620 -0.7602

Harmonic vibrations (cm^-1): 14, 19, 42, 60, 114, 136, 161, 175, 208, 249, 252, 270, 291, 313, 355, 383, 398, 415, 457, 476, 495, 531, 540, 584, 624, 683, 703, 705, 725, 736, 748, 790, 807, 871, 896, 907, 930, 936, 974, 982, 995, 1000, 1038, 1053, 1067, 1083, 1101, 1124, 1140, 1148, 1155, 1168, 1184, 1199, 1213, 1220, 1240, 1272, 1274, 1284, 1288, 1322, 1336, 1338, 1358, 1362, 1376, 1395, 1401, 1418, 1422, 1434, 1466, 1479, 1481, 1483, 1494, 1499, 1502, 1510, 1514, 1519, 2939, 2945, 3002, 3029, 3043, 3058, 3060, 3078, 3082, 3095, 3097, 3106, 3116, 3122, 3139, 3472, 3542
Zero-point energy: 761.0 kJ/mol
Entropy at 298.15 K (vibrations below 60 cm^-1 counted as 60): 536.3 J/(mol K)
Rotational constants (GHz): 0.586, 0.211, 0.199